Geometry (computed, isolated molecules, Å, at the energy minimum)

25
C10H6F3N3O3
C -1.1801 0.5118 -0.5906
H 0.6493 4.5101 0.8938
H -1.2599 3.2578 -0.1024
N 2.6031 -1.0859 0.6023
C -0.8953 -0.8218 -0.7248
C -2.5016 1.0694 -1.0270
F -1.2806 -3.7450 -0.3142
H -3.0135 1.5584 -0.1981
F -0.1934 -3.2583 1.4676
H -3.1447 0.2780 -1.4025
O 0.6715 -2.6794 -0.5012
C 1.0678 0.8540 0.3586
C -0.0546 -3.5946 0.1940
N 2.0626 1.6035 0.9029
C 0.3523 -1.3464 -0.3126
O 2.6555 -1.6164 1.6983
N 1.8822 2.8793 1.0769
C -0.1838 1.3718 -0.0352
H -2.3721 1.8085 -1.8179
C 0.7043 3.4472 0.7123
C -0.3431 2.7522 0.1635
H -1.6210 -1.4963 -1.1539
F 0.5733 -4.7447 0.1068
O 3.5114 -0.9816 -0.2011
C 1.3102 -0.5317 0.2047
SMILES: Cc1cc(OC(F)(F)F)c([N+](=O)[O-])c2nnccc12

32
C11H18N2O
H -0.0769 -3.0336 -5.3103
H -1.4504 1.4342 0.4034
H -0.7259 -0.5712 2.5865
H 1.3598 -0.4547 -1.5340
C 1.2144 1.4978 0.1851
H 1.5094 0.9560 2.8066
H 0.8241 -0.4889 0.9079
C 0.8846 1.8504 2.7247
N -0.2255 -2.9710 -4.3221
H -0.2550 0.2258 -1.8280
H -1.2664 -4.2677 -1.6621
C -0.8474 -3.6197 -2.4113
H -2.2432 0.2972 2.5530
C -1.1891 0.3705 2.2770
C 0.3467 0.2367 0.2429
H -1.7224 -0.2974 0.3218
H -0.6418 1.2819 4.1296
H 1.9032 3.1544 1.3376
H 0.5574 -1.0364 -3.8697
C 1.0421 2.4842 1.3409
H 2.2603 1.1853 0.1316
C -1.0773 0.4673 0.7563
H 1.2547 2.5507 3.4754
H 0.1703 3.1166 1.1560
H 1.0076 2.0274 -0.7508
O -0.2208 -1.6870 -1.0568
C 0.3401 -0.3857 -1.1380
C 0.0945 -1.9330 -3.5026
C -0.5673 1.5179 3.0660
C -0.3034 -2.3313 -2.2430
H -1.1630 2.4227 2.9100
N -0.7936 -3.9992 -3.6840
SMILES: c1n[nH]cc1OCC1CCCCCC1